**Bond lengths and angles of OCc1cn(B(O)O)c(F)c1Cl, calculated (isolated molecules, atoms numbered as in the SMILES, hydrogens last)**

bond: length (Å)
- O1-C2: 1.421
- C2-C3: 1.491
- C3:C4: 1.363
- C4:N5: 1.394
- N5-B6: 1.458
- B6-O7: 1.355
- B6-O8: 1.354
- N5:C9: 1.370
- C9-F10: 1.330
- C9:C11: 1.355
- C11-Cl12: 1.710
- C11:C3: 1.435

angle: value (degrees)
- O1-C2-C3: 112.9
- C2-C3-C4: 128.2
- C2-C3-C11: 125.3
- C4-C3-C11: 106.5
- C3-C4-N5: 109.8
- C4-N5-B6: 125.4
- C4-N5-C9: 106.2
- B6-N5-C9: 128.4
- N5-B6-O7: 115.9
- N5-B6-O8: 123.1
- O7-B6-O8: 121.0
- N5-C9-F10: 120.0
- N5-C9-C11: 110.8
- F10-C9-C11: 129.2